# Calculated geometry and vibrations (isolated molecules, Å, at the energy minimum)

## CN(C)C(C)(C)C[N+](=O)[O-], C6H14N2O2

Vibrational wavenumbers, cm⁻¹: 54, 85, 108, 168, 220, 232, 254, 271, 300, 326, 334, 378, 406, 468, 473, 486, 527, 634, 724, 773, 875, 916, 946, 955, 997, 1016, 1039, 1075, 1120, 1174, 1192, 1195, 1217, 1263, 1316, 1327, 1361, 1401, 1415, 1424, 1446, 1473, 1481, 1493, 1494, 1498, 1508, 1513, 1521, 1525, 1528, 1613, 2953, 2968, 3041, 3052, 3094, 3095, 3106, 3116, 3124, 3127, 3146, 3149, 3153, 3178
Zero-point energy: 131.3 kcal/mol
Entropy at 298.15 K (vibrations below 60 cm^-1 counted as 60): 428.7 J/(mol K)
Rotational constants (GHz): 1.798, 1.085, 0.951

24
CN(C)C(C)(C)C[N+](=O)[O-] C6H14N2O2
H -1.84 -1.20 -1.22
C -0.83 -1.23 -0.82
H 1.98 0.89 1.99
C 1.08 1.13 1.43
H 1.76 -1.28 -0.77
H -1.47 1.69 0.91
C -0.46 0.14 -0.22
H 2.30 0.42 -0.84
H -0.13 -1.54 -1.59
N 0.76 -0.02 0.59
H 0.28 1.32 2.14
C -1.61 0.64 0.66
H -1.26 1.22 -1.93
N -0.81 -2.31 0.21
H 0.42 0.74 -2.13
C -0.31 1.10 -1.41
H -2.55 0.54 0.13
O -1.74 -2.35 1.00
C 1.94 -0.38 -0.18
H 0.01 2.08 -1.07
O 0.13 -3.09 0.19
H 2.74 -0.62 0.52
H -1.67 0.06 1.58
H 1.28 2.04 0.85

## CSc1c(N(C=O)NCN)cc(C)nc1SCN, C10H17N5OS2

Vibrational wavenumbers, cm⁻¹: 34, 40, 54, 68, 75, 86, 103, 120, 131, 143, 154, 163, 177, 196, 203, 227, 243, 259, 285, 328, 348, 358, 370, 382, 408, 427, 464, 520, 560, 587, 596, 606, 655, 663, 675, 721, 764, 826, 833, 854, 861, 878, 885, 947, 959, 982, 990, 1003, 1019, 1030, 1062, 1078, 1131, 1159, 1168, 1177, 1225, 1242, 1259, 1287, 1309, 1322, 1347, 1385, 1393, 1397, 1413, 1420, 1432, 1444, 1461, 1471, 1486, 1492, 1496, 1499, 1516, 1581, 1617, 1658, 1671, 1761, 2982, 3025, 3049, 3056, 3079, 3089, 3121, 3140, 3148, 3148, 3178, 3213, 3502, 3511, 3512, 3601, 3602
Zero-point energy: 176.7 kcal/mol
Entropy at 298.15 K (vibrations below 60 cm^-1 counted as 60): 617.4 J/(mol K)
Rotational constants (GHz): 0.504, 0.258, 0.214

35
CSc1c(N(C=O)NCN)cc(C)nc1SCN C10H17N5OS2
H 3.53 -1.99 0.73
C -0.25 -0.59 -0.23
C -4.14 0.70 -0.36
C 0.82 1.34 0.74
S -0.20 -2.15 -1.05
C 3.58 -0.45 -1.77
H -3.77 1.64 -0.77
H 1.72 1.84 1.08
H 4.00 0.20 0.14
H 0.38 3.75 1.70
N -4.47 0.89 1.03
H 3.85 -1.50 -1.65
H -0.27 -3.22 1.10
N 3.20 0.15 -0.48
N 2.56 -0.36 -2.77
H 1.79 -0.99 -2.56
H 2.20 0.58 -2.84
C -0.41 1.95 0.83
C 2.48 -1.70 0.88
O 1.73 -2.29 1.61
H -5.02 0.40 -0.92
H -4.77 0.02 1.45
H -1.92 -2.97 0.43
H -1.23 3.28 2.28
N 2.18 -0.58 0.16
C 0.91 0.05 0.23
C -0.58 3.32 1.41
C -0.89 -3.25 0.21
H -3.64 1.20 1.52
H 4.47 0.10 -2.09
N -1.54 1.35 0.41
H -0.87 -4.25 -0.23
C -1.45 0.14 -0.13
H -1.06 3.98 0.68
S -2.92 -0.60 -0.77

## C[C@@H]1O[C@@H](NO)[C@@]2(C(=O)O)CCCO[C@H]2S1, C9H15NO5S

Vibrational wavenumbers, cm⁻¹: 56, 67, 95, 117, 146, 156, 200, 217, 232, 250, 266, 285, 292, 328, 339, 347, 364, 391, 433, 455, 466, 519, 549, 572, 593, 673, 686, 707, 754, 808, 847, 879, 891, 893, 914, 940, 970, 1007, 1031, 1037, 1052, 1076, 1097, 1115, 1126, 1133, 1155, 1175, 1216, 1218, 1256, 1275, 1282, 1294, 1334, 1350, 1361, 1370, 1374, 1386, 1391, 1403, 1412, 1414, 1419, 1486, 1490, 1495, 1501, 1502, 1512, 1814, 2998, 3032, 3041, 3045, 3052, 3059, 3088, 3115, 3127, 3136, 3138, 3143, 3503, 3770, 3829
Zero-point energy: 159.2 kcal/mol
Entropy at 298.15 K (vibrations below 60 cm^-1 counted as 60): 508.6 J/(mol K)
Rotational constants (GHz): 0.576, 0.493, 0.437

31
C[C@@H]1O[C@@H](NO)[C@@]2(C(=O)O)CCCO[C@H]2S1 C9H15NO5S
H -2.11 -0.62 0.24
H 0.74 -2.46 2.97
H -0.50 1.09 -1.48
H 2.79 -1.16 -1.44
H 0.02 3.86 2.05
H -0.81 2.62 3.03
O -1.35 1.01 1.06
C -0.73 3.06 2.03
O -1.25 -1.88 2.08
H -0.79 -2.47 -0.91
H 2.28 -0.15 -2.80
C 0.02 -0.86 0.29
C 0.76 -1.53 -2.10
H 2.14 -0.66 0.63
H -2.95 0.92 -2.10
H -0.28 2.44 0.03
C -1.24 0.00 0.07
O 0.98 -1.98 2.17
H -1.69 3.49 1.76
N -1.30 0.49 -1.29
H 1.08 -2.40 -2.67
H 0.00 -1.00 -2.67
C 0.18 -1.99 -0.76
C 1.95 -0.61 -1.87
O 1.60 0.46 -1.00
O -2.45 1.34 -1.40
C 1.32 -0.03 0.30
H 0.84 -2.74 -0.33
C -0.18 -1.59 1.61
C -0.35 2.00 1.03
S 1.28 1.33 1.48

## CP(C)C(=O)C(=O)c1ccc(F)cc1, C10H10FO2P

Vibrational wavenumbers, cm⁻¹: 21, 34, 53, 103, 122, 148, 155, 184, 206, 230, 251, 264, 284, 363, 400, 418, 428, 457, 513, 593, 636, 675, 686, 712, 738, 757, 803, 834, 837, 852, 871, 897, 922, 975, 978, 996, 1033, 1095, 1117, 1178, 1273, 1299, 1317, 1325, 1332, 1335, 1443, 1466, 1467, 1477, 1483, 1547, 1635, 1649, 1699, 1714, 3036, 3040, 3120, 3128, 3146, 3151, 3206, 3216, 3221, 3236
Zero-point energy: 111.2 kcal/mol
Entropy at 298.15 K (vibrations below 60 cm^-1 counted as 60): 502.3 J/(mol K)
Rotational constants (GHz): 1.564, 0.285, 0.263

24
CP(C)C(=O)C(=O)c1ccc(F)cc1 C10H10FO2P
H 1.81 -3.24 2.92
P -0.78 2.85 -0.49
H 1.24 1.92 -1.57
H -2.61 2.65 -2.05
C -0.16 0.47 0.99
H -0.96 -1.48 -0.80
O 0.34 1.24 1.78
H -1.13 2.00 -2.77
O -2.10 0.48 -0.44
F 1.05 -4.96 1.17
H -1.37 3.76 -2.65
C -1.54 2.80 -2.16
C 0.11 -0.98 1.00
C 1.00 2.75 -0.91
C 0.74 -3.66 1.11
H 1.59 2.68 0.01
H 1.28 3.68 -1.41
H 1.24 -0.80 2.81
C 0.89 -1.48 2.05
H -0.36 -3.89 -0.70
C -0.02 -3.20 0.06
C -0.34 -1.85 0.01
C 1.21 -2.83 2.12
C -1.12 1.08 -0.05

## CC(=O)OCC(=O)OC(=O)CB(O)O, C6H9BO7

Vibrational wavenumbers, cm⁻¹: 6, 26, 36, 51, 71, 77, 87, 107, 151, 213, 249, 298, 317, 349, 381, 406, 463, 484, 535, 566, 600, 612, 641, 711, 745, 759, 811, 856, 881, 912, 924, 1012, 1034, 1057, 1073, 1086, 1114, 1124, 1162, 1175, 1272, 1303, 1306, 1395, 1407, 1420, 1438, 1464, 1467, 1481, 1487, 1792, 1816, 1888, 3038, 3069, 3087, 3124, 3145, 3146, 3186, 3741, 3853
Zero-point energy: 105.1 kcal/mol
Entropy at 298.15 K (vibrations below 60 cm^-1 counted as 60): 525.5 J/(mol K)
Rotational constants (GHz): 2.052, 0.245, 0.240

23
CC(=O)OCC(=O)OC(=O)CB(O)O C6H9BO7
H -5.71 1.70 0.26
H 3.67 -3.88 0.74
H 2.34 0.85 -1.15
H -2.75 2.43 1.64
B -3.78 1.71 0.18
H 1.60 -0.64 -1.78
O 2.99 -0.83 -0.25
C 0.78 0.07 0.06
C 1.95 -0.13 -0.88
C 3.84 -2.81 0.70
H -2.47 2.11 -1.51
O -5.01 1.43 -0.33
C 2.74 -2.15 -0.07
H 3.86 -2.39 1.70
C -2.53 1.35 -0.73
O 1.74 -2.68 -0.48
H -2.67 0.40 -1.25
O -3.68 2.29 1.40
O -0.28 0.59 -0.66
O 0.75 -0.21 1.21
H 4.80 -2.59 0.23
C -1.22 1.36 -0.01
O -0.95 2.00 0.97

## N#C[C@@H]1C[C@H](C(=O)Nc2ccccc2)S[C@H]1OC(F)(F)F, C13H11F3N2O2S

Vibrational wavenumbers, cm⁻¹: 14, 22, 29, 36, 58, 67, 95, 102, 132, 143, 184, 202, 258, 279, 305, 329, 349, 402, 408, 412, 454, 477, 479, 505, 521, 572, 621, 624, 628, 641, 652, 666, 686, 703, 756, 767, 816, 818, 846, 859, 877, 893, 922, 948, 963, 985, 1006, 1007, 1018, 1051, 1054, 1072, 1088, 1111, 1162, 1174, 1191, 1200, 1205, 1227, 1254, 1262, 1273, 1290, 1308, 1321, 1333, 1345, 1358, 1364, 1404, 1480, 1494, 1535, 1584, 1648, 1654, 1740, 2294, 3083, 3100, 3105, 3123, 3145, 3170, 3188, 3198, 3211, 3256, 3572
Zero-point energy: 144.6 kcal/mol
Entropy at 298.15 K (vibrations below 60 cm^-1 counted as 60): 591.1 J/(mol K)
Rotational constants (GHz): 0.756, 0.128, 0.124

32
N#C[C@@H]1C[C@H](C(=O)Nc2ccccc2)S[C@H]1OC(F)(F)F C13H11F3N2O2S
S -1.69 0.64 -1.44
O 0.50 -2.49 -0.29
C 2.47 -0.33 -0.54
C -2.65 1.03 0.03
H -2.45 2.05 0.34
C 3.12 0.91 -0.64
H 0.67 0.57 -0.98
C 4.57 -1.37 -0.02
C -2.13 -1.33 0.33
H 2.55 1.79 -0.88
F -6.09 1.52 -0.05
C 3.20 -1.47 -0.23
H 4.98 1.96 -0.50
H 2.70 -2.42 -0.15
F -4.57 3.04 -0.17
H 5.13 -2.26 0.23
C -1.02 0.39 1.74
C -2.27 -0.01 1.09
H -3.12 -1.65 0.02
H -1.54 -1.74 -1.71
H -1.67 -2.12 0.93
N 1.09 -0.33 -0.78
H -3.05 -0.06 1.84
C 5.22 -0.14 -0.11
H 6.29 -0.07 0.06
O -4.05 0.88 -0.27
C -1.26 -1.06 -0.91
N -0.03 0.74 2.24
F -4.75 1.86 1.60
C 4.49 1.00 -0.43
C 0.22 -1.35 -0.62
C -4.85 1.81 0.27